Isomers, calculated (isolated molecules, 298.15 K)

**C8H7NO2 (±0.9 kJ/mol)**

isomer: ΔH relative to the lowest isomer listed (kJ/mol)
C#CCC(=O)/C=C(/O)CC#N: 39.4
C#CCC(=O)/C=C(\O)CC#N: 0.0

**C12H11F (±2 kJ/mol)**

CC#C[C@H]1C[C@@H]1c1ccc(F)cc1: 28.4
C=C(C)C#CCc1ccc(F)cc1: 0.0

**C11H11N (±0.9 kJ/mol)**

N#C[C@H]1CC[C@@H]1c1ccccc1: 0.0
N#C[C@H]1CC[C@H]1c1ccccc1: 5.6

**C9H15BN4O2 (±1.1 kJ/mol)**

CN[C@H]1CCNc2ncncc2[C@H]1B(O)O: 0.0
CN[C@H]1CCNc2ncncc2[C@@H]1B(O)O: 4.7